## Geometry, calculated (gas phase, Å, at the energy minimum)

22
C8H8ClN3O2
N 1.0930 -1.6985 2.1639
C -0.5755 2.5099 0.1023
C -1.4039 -0.9941 -1.9678
C -0.8166 -1.8167 -0.8529
Cl -1.8701 3.6535 0.2161
H -2.3034 -0.4830 -1.6297
N -0.0827 -1.1446 0.1374
H 2.6275 2.5278 -0.2428
H 2.2934 0.0647 -0.1354
O -0.9457 -3.0185 -0.7952
H -1.9025 0.8320 0.3557
H 1.0234 -0.4194 3.5055
N 0.6380 3.0013 -0.0492
O 0.6703 -0.4431 2.6131
H -0.7098 -0.2417 -2.3347
C -0.8878 1.1572 0.1887
H -1.6716 -1.6823 -2.7622
C 1.6364 2.1119 -0.1255
H 0.9000 -2.9492 0.6100
C 1.4535 0.7409 -0.0713
C 0.1588 0.2569 0.0857
C 0.6753 -1.9648 0.9884

Structure: CC(=O)N(/C=N\O)c1ccnc(Cl)c1

28
C10H12N4O2
N -0.1025 2.2233 1.4032
H -0.4050 0.5012 -3.7506
H 3.0016 0.1552 -2.0514
O 3.6158 1.2055 0.6781
C -2.0312 -1.9255 0.9720
C 3.0955 -0.3227 -1.0792
C 0.3772 0.4400 -0.6116
H -1.0734 3.3775 2.4974
C -0.6671 -0.3174 -0.1131
H 2.4203 -1.1759 -1.0642
H -3.5620 -0.9120 -0.2208
H -2.9965 -2.4018 -0.9667
C 1.0846 1.7765 1.2874
C -1.6129 -0.7436 -1.0426
H 1.8960 2.0190 1.9598
C 2.7686 0.6682 0.0015
O -0.1877 3.0151 2.5632
N 1.4085 0.9256 0.2337
H -2.7536 -2.0479 1.7751
C -1.0145 -0.8005 1.2620
H -0.1477 -1.1411 1.8271
H -1.4677 0.0172 1.8264
H -1.4985 -2.8694 0.8556
N -1.5544 -0.4667 -2.3412
N 0.4686 0.7335 -1.9092
H 4.1185 -0.6473 -0.9232
C -0.4942 0.2624 -2.6997
C -2.6862 -1.5484 -0.3689

Structure: CC(=O)N(/C=N/O)c1ncnc2c1CCC2

28
C10H12N4O2
H 2.1769 0.8426 0.5757
N 0.3401 1.8039 2.2992
C 0.4847 0.1151 -0.4988
C -0.1665 0.6354 2.3797
H -2.5583 0.6416 -2.6010
H 1.8912 -0.8702 0.8338
H -1.8993 -2.2632 0.2502
C -2.5674 -1.8967 1.0267
H -3.3762 -1.3620 0.5356
O -1.9977 -1.0564 3.1838
H 2.7125 -1.4686 -1.3285
H 0.3355 3.3490 1.2721
C -1.8617 -0.9806 1.9840
C 2.7054 -0.3912 -1.1624
C -1.6697 0.4999 -2.0010
H 0.0234 0.0973 3.2947
H 2.0973 -0.2223 -3.2866
O -0.0306 2.4740 1.1256
C -0.7827 0.1500 0.0571
N -0.5026 0.5212 -2.6511
H 2.3290 1.3209 -2.4743
N -1.8673 0.3330 -0.6955
C 0.5564 0.3213 -1.8729
N -0.9805 -0.0218 1.4482
C 1.9837 0.2934 -2.3363
H 3.7364 -0.0647 -1.0518
C 1.8518 -0.0787 0.0862
H -2.9638 -2.7224 1.6075

Structure: CC(=O)N(/C=N\O)c1ncnc2c1CCC2